**Heats of reaction (calculated, isolated molecules, 298.15 K, from a machine-learned potential, ±3 kJ/mol)**

| reaction | type | heat of reaction (kJ/mol) | ΔG (kJ/mol) |
| --- | --- | --- | --- |
| CS(=O)CC=[N+]=[N-] + C (methane) → C=[N+]=[N-] (diazomethane) + CCS(C)=O | exchange of groups with methane | 11 | 6 |
| CS(=O)CC=[N+]=[N-] + O (water) → CS(=O)CCO + N#N (nitrogen) | exchange of diazo nitrogen for water | -248 | -243 |
| CS(=O)CC=[N+]=[N-] + ClCl (chlorine) → [N-]=[N+]=CCS(=O)CCl + Cl (hydrogen chloride) | chlorination of a saturated carbon | -107 | -104 |
| CS(=O)CC=[N+]=[N-] + C (methane) → CC=[N+]=[N-] + CS(C)=O (dimethyl sulfoxide) | exchange of groups with methane | 16 | 5 |
| CS(=O)CC=[N+]=[N-] + ClCl (chlorine) → CS(=O)C(Cl)C=[N+]=[N-] + Cl (hydrogen chloride) | chlorination of a saturated carbon | -111 | -110 |
| NCc1c[nH]c(F)n1 + ClCl (chlorine) → NCc1nc(F)[nH]c1Cl + Cl (hydrogen chloride) | chlorination of the aromatic ring | -108 | -106 |
| NCc1c[nH]c(F)n1 + ClCl (chlorine) → NC(Cl)c1c[nH]c(F)n1 + Cl (hydrogen chloride) | chlorination of a saturated carbon | -142 | -139 |
| NCc1c[nH]c(F)n1 + O[N+](=O)[O-] (nitric acid) → NCc1nc(F)[nH]c1[N+](=O)[O-] + O (water) | nitration of the aromatic ring with nitric acid | -116 | -110 |
| NCc1c[nH]c(F)n1 + C (methane) → CN (methylamine) + Cc1c[nH]c(F)n1 | exchange of groups with methane | 18 | 10 |
| CS(=O)(=O)N1C=CCC1 + [H][H] (hydrogen) → CS(=O)(=O)N1CCCC1 | hydrogenation of the C=C bond | -109 | -73 |
| CS(=O)(=O)N1C=CCC1 + Br (hydrogen bromide) → CS(=O)(=O)N1CCCC1Br | addition of hydrogen bromide to the C=C bond | -77 | -32 |
| CS(=O)(=O)N1C=CCC1 + Br (hydrogen bromide) → CS(=O)(=O)N1CCC(Br)C1 | addition of hydrogen bromide to the C=C bond | -63 | -16 |
| CS(=O)(=O)N1C=CCC1 + BrBr (bromine) → CS(=O)(=O)N1CCC(Br)C1Br | addition of bromine to the C=C bond | -117 | -68 |
| CS(=O)(=O)N1C=CCC1 + Cl (hydrogen chloride) → CS(=O)(=O)N1CCCC1Cl | addition of hydrogen chloride to the C=C bond | -69 | -24 |
| CS(=O)(=O)N1C=CCC1 + ClCl (chlorine) → O=S(=O)(CCl)N1C=CCC1 + Cl (hydrogen chloride) | chlorination of a saturated carbon | -96 | -94 |
| CS(=O)(=O)N1C=CCC1 + Cl (hydrogen chloride) → CS(=O)(=O)N1CCC(Cl)C1 | addition of hydrogen chloride to the C=C bond | -55 | -9 |
| CS(=O)(=O)N1C=CCC1 + ClCl (chlorine) → CS(=O)(=O)N1C=CCC1Cl + Cl (hydrogen chloride) | chlorination of a saturated carbon | -133 | -130 |
| CC(=O)CCC(=O)CF + NO (hydroxylamine) → CC(CCC(=O)CF)=NO + O (water) | oxime formation | -38 | -33 |
| CC(=O)CCC(=O)CF + C#N (hydrogen cyanide) → CC(=O)CCC(O)(C#N)CF | addition of hydrogen cyanide to the carbonyl group | -46 | 1 |
| CC(=O)CCC(=O)CF + O (water) → CC(O)(O)CCC(=O)CF | hydration of the carbonyl group | -22 | 31 |
| CC(=O)CCC(=O)CF + CN (methylamine) → CN=C(CF)CCC(C)=O + O (water) | imine formation with methylamine | -1 | 5 |
| CC(=O)CCC(=O)CF + C (methane) → CCCC(C)=O + O=CCF | exchange of groups with methane | 53 | 42 |
| CC(=O)CCC(=O)CF + ClCl (chlorine) → O=C(CF)CCC(=O)CCl + Cl (hydrogen chloride) | chlorination of a saturated carbon | -105 | -102 |
| CC(=O)CCC(=O)CF + C#N (hydrogen cyanide) → CC(O)(C#N)CCC(=O)CF | addition of hydrogen cyanide to the carbonyl group | -39 | 12 |
| CC(=O)CCC(=O)CF + O (water) → CC(=O)CCC(O)(O)CF | hydration of the carbonyl group | -34 | 19 |